# Calculated bond lengths and angles (isolated molecules, atoms numbered as in the SMILES, hydrogens last)

## CP(C)[C@@H](O)CC(=O)CS

| bond | length (Å) |
| --- | --- |
| C1-P2 | 1.831 |
| P2-C3 | 1.840 |
| P2-C4 | 1.868 |
| C4-O5 | 1.414 |
| C4-C6 | 1.532 |
| C6-C7 | 1.513 |
| C7=O8 | 1.217 |
| C7-C9 | 1.507 |
| C9-S10 | 1.815 |

| angle | value (degrees) |
| --- | --- |
| C1-P2-C3 | 99.4 |
| C1-P2-C4 | 97.8 |
| C3-P2-C4 | 98.9 |
| P2-C4-O5 | 109.9 |
| P2-C4-C6 | 111.5 |
| O5-C4-C6 | 111.8 |
| C4-C6-C7 | 110.3 |
| C6-C7-O8 | 120.9 |
| C6-C7-C9 | 118.7 |
| O8-C7-C9 | 120.4 |
| C7-C9-S10 | 110.0 |

## C1=N[C@@H]1C1CCC1

| bond | length (Å) |
| --- | --- |
| C1=N2 | 1.257 |
| N2-C3 | 1.547 |
| C3-C4 | 1.498 |
| C4-C5 | 1.544 |
| C5-C6 | 1.544 |
| C6-C7 | 1.543 |
| C3-C1 | 1.447 |
| C7-C4 | 1.549 |

| angle | value (degrees) |
| --- | --- |
| N2-C1-C3 | 69.4 |
| C1-N2-C3 | 61.1 |
| N2-C3-C4 | 118.0 |
| N2-C3-C1 | 49.5 |
| C4-C3-C1 | 123.3 |
| C3-C4-C5 | 119.8 |
| C3-C4-C7 | 118.5 |
| C5-C4-C7 | 88.0 |
| C4-C5-C6 | 88.1 |
| C5-C6-C7 | 88.2 |
| C6-C7-C4 | 88.0 |

## OCCOC(=S)Cc1ccc(F)cc1

| bond | length (Å) |
| --- | --- |
| O1-C2 | 1.414 |
| C2-C3 | 1.511 |
| C3-O4 | 1.440 |
| O4-C5 | 1.331 |
| C5=S6 | 1.630 |
| C5-C7 | 1.508 |
| C7-C8 | 1.511 |
| C8:C9 | 1.394 |
| C9:C10 | 1.390 |
| C10:C11 | 1.383 |
| C11-F12 | 1.341 |
| C11:C13 | 1.383 |
| C13:C14 | 1.391 |
| C14:C8 | 1.395 |

| angle | value (degrees) |
| --- | --- |
| O1-C2-C3 | 111.9 |
| C2-C3-O4 | 109.0 |
| C3-O4-C5 | 119.6 |
| O4-C5-S6 | 126.8 |
| O4-C5-C7 | 108.9 |
| S6-C5-C7 | 124.3 |
| C5-C7-C8 | 108.5 |
| C7-C8-C9 | 120.0 |
| C7-C8-C14 | 120.9 |
| C9-C8-C14 | 119.0 |
| C8-C9-C10 | 120.9 |
| C9-C10-C11 | 118.5 |
| C10-C11-F12 | 118.9 |
| C10-C11-C13 | 122.3 |

## C#C[C@@H]1CC[C@@H](C#N)N(COC(=O)C[Si](C)(C)C)[C@@H]1F

| bond | length (Å) |
| --- | --- |
| C1#C2 | 1.205 |
| C2-C3 | 1.461 |
| C3-C4 | 1.529 |
| C4-C5 | 1.520 |
| C5-C6 | 1.532 |
| C6-C7 | 1.468 |
| C7#N8 | 1.156 |
| C6-N9 | 1.470 |
| N9-C10 | 1.434 |
| C10-O11 | 1.443 |
| O11-C12 | 1.354 |
| C12=O13 | 1.207 |
| C12-C14 | 1.485 |
| C14-Si15 | 1.902 |
| Si15-C16 | 1.863 |
| Si15-C17 | 1.862 |
| Si15-C18 | 1.867 |
| N9-C19 | 1.417 |
| C19-F20 | 1.410 |
| C19-C3 | 1.524 |

| angle | value (degrees) |
| --- | --- |
| C1-C2-C3 | 179.4 |
| C2-C3-C4 | 112.5 |
| C2-C3-C19 | 111.0 |
| C4-C3-C19 | 109.3 |
| C3-C4-C5 | 109.2 |
| C4-C5-C6 | 111.2 |
| C5-C6-C7 | 108.2 |
| C5-C6-N9 | 110.0 |
| C7-C6-N9 | 109.6 |
| C6-C7-N8 | 176.4 |
| C6-N9-C10 | 119.3 |
| C6-N9-C19 | 114.6 |
| C10-N9-C19 | 114.7 |
| N9-C10-O11 | 116.4 |

## C#C[C@@H]1CC[C@H](C#N)N(COC(=O)C[Si](C)(C)C)[C@@H]1F

| bond | length (Å) |
| --- | --- |
| C1#C2 | 1.204 |
| C2-C3 | 1.462 |
| C3-C4 | 1.533 |
| C4-C5 | 1.519 |
| C5-C6 | 1.529 |
| C6-C7 | 1.469 |
| C7#N8 | 1.156 |
| C6-N9 | 1.469 |
| N9-C10 | 1.431 |
| C10-O11 | 1.450 |
| O11-C12 | 1.354 |
| C12=O13 | 1.206 |
| C12-C14 | 1.488 |
| C14-Si15 | 1.898 |
| Si15-C16 | 1.865 |
| Si15-C17 | 1.861 |
| Si15-C18 | 1.867 |
| N9-C19 | 1.451 |
| C19-F20 | 1.373 |
| C19-C3 | 1.523 |

| angle | value (degrees) |
| --- | --- |
| C1-C2-C3 | 178.4 |
| C2-C3-C4 | 111.6 |
| C2-C3-C19 | 111.7 |
| C4-C3-C19 | 108.4 |
| C3-C4-C5 | 109.8 |
| C4-C5-C6 | 109.8 |
| C5-C6-C7 | 109.5 |
| C5-C6-N9 | 110.9 |
| C7-C6-N9 | 109.8 |
| C6-C7-N8 | 178.0 |
| C6-N9-C10 | 113.5 |
| C6-N9-C19 | 110.5 |
| C10-N9-C19 | 112.5 |
| N9-C10-O11 | 108.9 |

## N#CC(=O)CC(=O)[N+](=O)[O-]

| bond | length (Å) |
| --- | --- |
| N1#C2 | 1.157 |
| C2-C3 | 1.471 |
| C3=O4 | 1.202 |
| C3-C5 | 1.511 |
| C5-C6 | 1.502 |
| C6=O7 | 1.178 |
| C6-N8 | 1.552 |
| N8=O9 | 1.208 |
| N8-O10 | 1.224 |

| angle | value (degrees) |
| --- | --- |
| N1-C2-C3 | 177.4 |
| C2-C3-O4 | 121.5 |
| C2-C3-C5 | 114.7 |
| O4-C3-C5 | 123.8 |
| C3-C5-C6 | 110.3 |
| C5-C6-O7 | 128.8 |
| C5-C6-N8 | 112.8 |
| O7-C6-N8 | 118.4 |
| C6-N8-O9 | 116.9 |
| C6-N8-O10 | 115.5 |
| O9-N8-O10 | 127.5 |